Computed reaction enthalpies from bond strengths (gas phase, 298.15 K, bond dissociation enthalpies in kJ/mol, machine-learned potential, ±2 kJ/mol)

C#Cc1cscc1CN + F (hydrogen fluoride) → NCF + C#Cc1ccsc1: ΔH 28 kJ/mol
  broken: C-C in C#Cc1cscc1CN 421, F-H in F (hydrogen fluoride) 570
  formed: C-F in NCF 475, C-H in C#Cc1ccsc1 488

C=CCCCCCBr + OO (hydrogen peroxide) → C=CCO (allyl alcohol) + OCCCCBr: ΔH -205 kJ/mol
  broken: C-C in C=CCCCCCBr 311, O-O in OO (hydrogen peroxide) 210
  formed: C-O in C=CCO (allyl alcohol) 331, C-O in OCCCCBr 395